Bonds broken and formed (calculated, isolated molecules, 298.15 K, bond dissociation enthalpies in kcal/mol, ±0.5 kcal/mol)

N#CC1CC(C=O)CCC1=O + ClCl → Cl + N#CC1(Cl)CC(C=O)CCC1=O: ΔH -23.2 kcal/mol
  broken: H-C in N#CC1CC(C=O)CCC1=O 88.0, Cl-Cl in ClCl 57.8
  formed: H-Cl in Cl 103.0, C-Cl in N#CC1(Cl)CC(C=O)CCC1=O 66.0

CSC1CCC([SiH3])CC1 + N → N[SiH3] + CSC1CCCCC1: ΔH -11.9 kcal/mol
  broken: Si-C in CSC1CCC([SiH3])CC1 83.3, N-H in N 107.2
  formed: Si-N in N[SiH3] 103.2, C-H in CSC1CCCCC1 99.2